## Calculated deprotonation enthalpies (gas phase, 298.15 K, from a machine-learned potential, ±0.5 kcal/mol)

### CSc1cnc(N)cn1

ion formed	atom	deprotonation enthalpy (kcal/mol)
CSc1cnc([NH-])cn1	N	351.0

### CSc1cnc(S(C)(=O)=O)cn1

ion formed	atom	deprotonation enthalpy (kcal/mol)
[CH2-]S(=O)(=O)c1cnc(SC)cn1	C	358.8

### CSc1cnc(S)cn1

ion formed	atom	deprotonation enthalpy (kcal/mol)
CSc1cnc([S-])cn1	S	331.4